## Computed conformers (isolated molecules, atoms numbered as in the SMILES, hydrogens last, ±0.4 kJ/mol)

### CO[C@@]1(CCCO)[C@@H](NO)N[C@H]2SCC[C@H](N)[C@H]2[C@@H]1O

conformer: shape | relative energy (kJ/mol)
- 1: C1-O2-C3-C4 58°; O2-C3-C4-C5 169°; C3-C4-C5-C6 145°; C4-C5-C6-O7 -71°; C5-C6-O7-H30 23°; hydrogen bond O7-H···O20 2.03 Å; hydrogen bond O10-H···N11 2.14 Å; hydrogen bond O20-H···N17 1.82 Å | 0.0
- 2: C1-O2-C3-C4 65°; O2-C3-C4-C5 62°; C3-C4-C5-C6 -65°; C4-C5-C6-O7 82°; C5-C6-O7-H30 -60°; O2 on C3 equatorial; C4 on C3 axial; N9 on C8 axial; S13 on C12 axial; C16 on C18 equatorial; O20 on C19 equatorial; N11 on C12 equatorial; N17 on C16 axial; C19 on C18 axial; hydrogen bond O7-H···O2 1.90 Å | 10.4
- 3: C1-O2-C3-C4 -71°; O2-C3-C4-C5 -43°; C3-C4-C5-C6 -67°; C4-C5-C6-O7 -45°; C5-C6-O7-H30 -171°; hydrogen bond N17-H···O2 2.23 Å; hydrogen bond O20-H···O7 1.95 Å | 16.2
- 4: C1-O2-C3-C4 -80°; O2-C3-C4-C5 -67°; C3-C4-C5-C6 74°; C4-C5-C6-O7 -74°; C5-C6-O7-H30 56°; hydrogen bond O7-H···O2 1.79 Å | 23.6
- 5: C1-O2-C3-C4 175°; O2-C3-C4-C5 64°; C3-C4-C5-C6 -174°; C4-C5-C6-O7 -177°; C5-C6-O7-H30 -62° | 24.3

### CO[C@@]1(CCCO)[C@H](NO)N[C@@H]2SCC[C@@H](N)[C@@H]2[C@@H]1O

- 1: C1-O2-C3-C4 159°; O2-C3-C4-C5 43°; C3-C4-C5-C6 -173°; C4-C5-C6-O7 180°; C5-C6-O7-H30 -180°; hydrogen bond O20-H···N17 1.87 Å | 0.0
- 2: C1-O2-C3-C4 158°; O2-C3-C4-C5 -169°; C3-C4-C5-C6 -81°; C4-C5-C6-O7 79°; C5-C6-O7-H30 -59°; O2 on C3 equatorial; C4 on C3 axial; N9 on C8 equatorial; S13 on C12 equatorial; C16 on C18 axial; O20 on C19 equatorial; N11 on C12 axial; N17 on C16 equatorial; C19 on C18 equatorial; hydrogen bond O7-H···N11 1.98 Å; hydrogen bond O20-H···N17 1.84 Å | 7.2
- 3: C1-O2-C3-C4 -57°; O2-C3-C4-C5 -165°; C3-C4-C5-C6 -156°; C4-C5-C6-O7 68°; C5-C6-O7-H30 179°; hydrogen bond O10-H···O7 1.87 Å; hydrogen bond O20-H···N11 2.01 Å | 7.4
- 4: C1-O2-C3-C4 80°; O2-C3-C4-C5 39°; C3-C4-C5-C6 -106°; C4-C5-C6-O7 -176°; C5-C6-O7-H30 -65°; hydrogen bond O20-H···N17 1.84 Å | 12.5
- 5: C1-O2-C3-C4 169°; O2-C3-C4-C5 -65°; C3-C4-C5-C6 176°; C4-C5-C6-O7 178°; C5-C6-O7-H30 60°; hydrogen bond O20-H···N11 2.09 Å | 13.3